Relaxed molecules, calculated positions (pm). Atoms in no particular order

atom x y z
H1 -182.6 -43.6 -54.8
C2 -137.0 53.2 -34.7
O3 18.6 -179.6 30.1
H4 -179.2 129.1 -100.2
C5 70.7 -71.3 26.7
C6 13.0 46.2 -49.7
F7 -167.6 88.4 95.9
H8 37.9 30.7 -154.9
H9 58.8 139.8 -17.8
S10 224.8 -34.0 107.3
H11 242.7 -158.8 152.0

SMILES: O=C(S)CCF


atom x y z
H1 -43.9 -64.4 -286.8
H2 75.0 272.3 208.5
S3 133.1 -100.2 -134.9
O4 246.3 -187.8 -134.9
Br5 -226.5 -41.7 -77.4
H6 19.7 -232.2 -293.2
H7 -73.9 336.3 139.0
C8 -76.8 -62.9 54.0
N9 -24.7 60.5 95.7
C10 -87.9 132.0 195.2
C11 -33.5 270.7 216.0
H12 42.1 105.5 34.8
H13 114.7 -98.3 -363.2
H14 -16.8 -251.3 -33.6
H15 -128.5 -109.1 137.6
O16 -179.7 84.9 258.9
H17 -65.1 306.8 313.3
H18 100.8 -178.6 77.0
O19 152.7 41.6 -119.4
C20 44.7 -126.7 -284.9
C21 27.9 -157.4 -1.6

SMILES: CC(=O)N[C@@H](Br)CS(C)(=O)=O


atom x y z
O1 48.2 117.8 -304.8
C2 51.0 19.8 -89.5
C3 53.1 0.4 -239.7
H4 -80.5 -142.3 -57.1
Cl5 214.5 76.9 -42.7
H6 -208.3 -24.6 144.2
H7 -15.9 -185.8 179.9
O8 57.8 -106.0 -295.0
C9 2.8 -88.2 134.7
H10 88.9 -183.8 -39.9
H11 53.2 97.2 -399.0
H12 -16.4 101.4 -64.6
C13 -89.6 123.8 230.9
H14 97.3 -51.6 174.9
H15 9.4 157.7 258.7
C16 14.9 -107.5 -16.3
H17 -172.9 188.7 254.0
C18 -107.6 6.1 171.2

SMILES: C=CCC[C@@H](Cl)C(=O)O


atom x y z
O1 45.3 -171.0 217.1
C2 -88.8 239.3 -141.8
N3 85.1 406.2 -188.8
H4 66.7 -391.7 174.8
C5 -26.2 -139.6 123.9
O6 21.3 438.4 -287.9
H7 -125.9 7.6 239.1
C8 24.4 -332.2 -27.9
C9 -25.5 -209.7 -6.5
H10 -232.7 90.0 -89.1
H11 197.6 -420.8 59.7
C12 89.6 -420.3 73.0
H13 -141.1 274.3 -229.4
Cl14 34.7 -589.0 48.9
C15 -138.6 136.4 -62.9
C16 103.0 257.0 5.9
H17 -72.2 -157.6 -89.1
O18 190.4 457.3 -153.9
C19 51.9 154.0 83.3
C20 -120.7 -21.0 134.3
H21 -220.1 -50.3 100.1
C22 -69.2 92.8 49.9
H23 106.4 120.1 170.4
C24 31.5 297.7 -105.7
H25 17.1 -373.8 -127.7
H26 196.2 305.7 30.1

SMILES: O=C(/C=C\CCl)Cc1ccc([N+](=O)[O-])cc1


atom x y z
H1 -294.3 -230.6 30.1
O2 -286.0 -125.7 208.4
C3 176.8 -90.6 40.5
H4 186.6 172.3 99.5
C5 130.2 263.9 -86.2
H6 71.2 326.9 -283.0
H7 -123.3 -100.1 323.5
C8 157.8 155.9 -3.5
H9 -310.3 -53.8 15.6
C10 79.7 -91.9 157.4
H11 -88.2 -119.1 17.7
C12 83.1 113.2 -267.5
C13 -62.1 -109.6 122.0
H14 167.0 -184.6 -14.3
H15 -443.2 -149.9 85.1
C16 -153.7 -111.3 220.3
C17 148.6 25.2 -51.8
C18 92.7 242.8 -218.6
C19 110.7 5.1 -184.3
O20 119.0 -77.4 271.8
H21 54.4 96.0 -370.3
H22 103.5 -95.9 -222.8
H23 137.9 364.6 -47.5
C24 -335.6 -140.8 76.1
H25 277.4 -84.6 81.8

SMILES: CO/C=C/C(=O)Cc1ccccc1


atom x y z
H1 -98.4 -236.8 -56.2
C2 134.9 -199.8 77.9
H3 51.7 60.8 120.8
C4 -4.8 -202.9 134.0
H5 218.8 148.1 -272.8
F6 -388.8 -201.3 283.2
C7 24.0 189.4 -352.9
H8 262.7 -80.8 -47.8
H9 222.0 49.8 160.7
H10 -176.9 -168.1 426.9
C11 179.0 180.2 -5.1
C12 -144.8 247.9 -192.2
C13 116.8 176.2 -249.9
H14 150.7 -287.8 15.2
C15 162.4 -73.8 -4.6
H16 175.5 267.1 60.8
C17 -51.8 234.5 -89.8
C18 -244.4 -221.3 99.0
H19 92.5 -69.5 -88.4
H20 55.2 -168.9 336.9
C21 -263.4 -201.7 234.6
H22 54.3 171.7 -455.1
C23 -157.8 -182.8 321.6
H24 206.6 -206.0 159.9
H25 -246.6 276.0 -169.0
H26 280.0 175.5 -46.3
H27 -329.7 -236.1 34.4
C28 80.3 198.5 -117.3
C29 -114.5 -221.6 49.7
C30 -28.6 -183.6 269.9
C31 -107.2 225.2 -324.2
H32 -179.4 235.6 -403.9
H33 -81.8 252.3 12.7
C34 151.5 54.0 77.2

SMILES: Fc1ccc(CCCCc2ccccc2)cc1